**Conformers of C=C[C@@H](S/C=C\S)B(O)O (calculated, isolated molecules, atoms numbered as in the SMILES, hydrogens last, machine-learned potential, ±0.004 eV)**

conformer  shape                                                                                      ΔE (eV)
1          C1-C2-C3-S4 111°; C2-C3-S4-C5 72°; C3-S4-C5-C6 126°; C5-C6-S7-H17 -165°; C2-C3-B8-O9 25°   0.000
2          C1-C2-C3-S4 128°; C2-C3-S4-C5 71°; C3-S4-C5-C6 124°; C5-C6-S7-H17 -166°; C2-C3-B8-O9 29°   0.019
3          C1-C2-C3-S4 114°; C2-C3-S4-C5 58°; C3-S4-C5-C6 133°; C5-C6-S7-H17 -172°; C2-C3-B8-O9 -89°  0.062